**Calculated effects of one substituent (gas phase, 298.15 K, from a machine-learned potential, ±0.6 kcal/mol)**

Bond dissociation enthalpy:

substituent: molecule; product; bond dissociation enthalpy (kcal/mol)
vinyl: C=CCNc1cccc(NC(C)=O)c1; [CH2]C=C + CC(=O)Nc1cccc([NH])c1; 59.0
ethynyl: C#CCNc1cccc(NC(C)=O)c1; C#C[CH2] + CC(=O)Nc1cccc([NH])c1; 60.6
phenyl: CC(=O)Nc1cccc(NCc2ccccc2)c1; CC(=O)Nc1cccc([NH])c1 + [CH2]c1ccccc1; 61.7
cyano: CC(=O)Nc1cccc(NCC#N)c1; CC(=O)Nc1cccc([NH])c1 + [CH2]C#N; 64.2
methylthio: CSCNc1cccc(NC(C)=O)c1; [CH2]SC + CC(=O)Nc1cccc([NH])c1; 66.5
formyl: CC(=O)Nc1cccc(NCC=O)c1; CC(=O)Nc1cccc([NH])c1 + [CH2]C=O; 67.9
dimethylamino: CC(=O)Nc1cccc(NCN(C)C)c1; CC(=O)Nc1cccc([NH])c1 + [CH2]N(C)C; 67.9
mercapto: CC(=O)Nc1cccc(NCS)c1; CC(=O)Nc1cccc([NH])c1 + [CH2]S; 68.8
acetyl: CC(=O)CNc1cccc(NC(C)=O)c1; [CH2]C(C)=O + CC(=O)Nc1cccc([NH])c1; 69.8
amino: CC(=O)Nc1cccc(NCN)c1; CC(=O)Nc1cccc([NH])c1 + [CH2]N; 69.9
carboxy: CC(=O)Nc1cccc(NCC(=O)O)c1; CC(=O)Nc1cccc([NH])c1 + [CH2]C(=O)O; 70.2
acetamido: CC(=O)NCNc1cccc(NC(C)=O)c1; [CH2]NC(C)=O + CC(=O)Nc1cccc([NH])c1; 70.3
methoxycarbonyl: COC(=O)CNc1cccc(NC(C)=O)c1; [CH2]C(=O)OC + CC(=O)Nc1cccc([NH])c1; 70.4
cyclopropyl: CC(=O)Nc1cccc(NCC2CC2)c1; CC(=O)Nc1cccc([NH])c1 + [CH2]C1CC1; 71.6
carbamoyl: CC(=O)Nc1cccc(NCC(N)=O)c1; CC(=O)Nc1cccc([NH])c1 + [CH2]C(N)=O; 72.5
H: CNc1cccc(NC(C)=O)c1; [CH3] + CC(=O)Nc1cccc([NH])c1; 72.7
methyl: CCNc1cccc(NC(C)=O)c1; [CH2]C + CC(=O)Nc1cccc([NH])c1; 73.6
ethyl: CCCNc1cccc(NC(C)=O)c1; [CH2]CC + CC(=O)Nc1cccc([NH])c1; 73.8
methoxy: COCNc1cccc(NC(C)=O)c1; [CH2]OC + CC(=O)Nc1cccc([NH])c1; 74.2
tert-butyl: CC(=O)Nc1cccc(NCC(C)(C)C)c1; CC(=O)Nc1cccc([NH])c1 + [CH2]C(C)(C)C; 74.3
trifluoromethyl: CC(=O)Nc1cccc(NCC(F)(F)F)c1; CC(=O)Nc1cccc([NH])c1 + [CH2]C(F)(F)F; 74.6
isopropyl: CC(=O)Nc1cccc(NCC(C)C)c1; CC(=O)Nc1cccc([NH])c1 + [CH2]C(C)C; 74.6
chloro: CC(=O)Nc1cccc(NCCl)c1; CC(=O)Nc1cccc([NH])c1 + [CH2]Cl; 75.5
aminomethyl: CC(=O)Nc1cccc(NCCN)c1; CC(=O)Nc1cccc([NH])c1 + [CH2]CN; 75.8
hydroxy: CC(=O)Nc1cccc(NCO)c1; CC(=O)Nc1cccc([NH])c1 + [CH2]O; 75.9
methylsulfonyl: CC(=O)Nc1cccc(NCS(C)(=O)=O)c1; CC(=O)Nc1cccc([NH])c1 + [CH2]S(C)(=O)=O; 76.5
nitro: CC(=O)Nc1cccc(NC[N+](=O)[O-])c1; CC(=O)Nc1cccc([NH])c1 + [CH2][N+](=O)[O-]; 76.7
bromo: CC(=O)Nc1cccc(NCBr)c1; CC(=O)Nc1cccc([NH])c1 + [CH2]Br; 77.2
acetoxy: CC(=O)Nc1cccc(NCOC(C)=O)c1; CC(=O)Nc1cccc([NH])c1 + [CH2]OC(C)=O; 78.7
fluoro: CC(=O)Nc1cccc(NCF)c1; CC(=O)Nc1cccc([NH])c1 + [CH2]F; 81.3

substituent: molecule; product; bond dissociation enthalpy (kcal/mol)
methylthio: CSCNC(=O)NC[N+](=O)[O-]; CSC[N]C(=O)NC[N+](=O)[O-] + [H]; 102.6
mercapto: O=C(NCS)NC[N+](=O)[O-]; O=C([N]CS)NC[N+](=O)[O-] + [H]; 103.5
H: CNC(=O)NC[N+](=O)[O-]; C[N]C(=O)NC[N+](=O)[O-] + [H]; 103.6
isopropyl: CC(C)CNC(=O)NC[N+](=O)[O-]; CC(C)C[N]C(=O)NC[N+](=O)[O-] + [H]; 104.0
ethyl: CCCNC(=O)NC[N+](=O)[O-]; CCC[N]C(=O)NC[N+](=O)[O-] + [H]; 104.0
phenyl: O=C(NCc1ccccc1)NC[N+](=O)[O-]; O=C([N]Cc1ccccc1)NC[N+](=O)[O-] + [H]; 104.0
cyclopropyl: O=C(NCC1CC1)NC[N+](=O)[O-]; O=C([N]CC1CC1)NC[N+](=O)[O-] + [H]; 104.2
methyl: CCNC(=O)NC[N+](=O)[O-]; CC[N]C(=O)NC[N+](=O)[O-] + [H]; 104.2
tert-butyl: CC(C)(C)CNC(=O)NC[N+](=O)[O-]; CC(C)(C)C[N]C(=O)NC[N+](=O)[O-] + [H]; 104.2
ethynyl: C#CCNC(=O)NC[N+](=O)[O-]; C#CC[N]C(=O)NC[N+](=O)[O-] + [H]; 104.5
amino: NCNC(=O)NC[N+](=O)[O-]; NC[N]C(=O)NC[N+](=O)[O-] + [H]; 104.8
cyano: N#CCNC(=O)NC[N+](=O)[O-]; N#CC[N]C(=O)NC[N+](=O)[O-] + [H]; 104.9
carbamoyl: NC(=O)CNC(=O)NC[N+](=O)[O-]; NC(=O)C[N]C(=O)NC[N+](=O)[O-] + [H]; 105.3
vinyl: C=CCNC(=O)NC[N+](=O)[O-]; C=CC[N]C(=O)NC[N+](=O)[O-] + [H]; 105.3
trifluoromethyl: O=C(NC[N+](=O)[O-])NCC(F)(F)F; O=C([N]CC(F)(F)F)NC[N+](=O)[O-] + [H]; 105.3
bromo: O=C(NCBr)NC[N+](=O)[O-]; O=C([N]CBr)NC[N+](=O)[O-] + [H]; 105.6
benzyl: O=C(NCCc1ccccc1)NC[N+](=O)[O-]; O=C([N]CCc1ccccc1)NC[N+](=O)[O-] + [H]; 105.7
hydroxymethyl: O=C(NCCO)NC[N+](=O)[O-]; O=C([N]CCO)NC[N+](=O)[O-] + [H]; 106.0
hydroxy: O=C(NCO)NC[N+](=O)[O-]; O=C([N]CO)NC[N+](=O)[O-] + [H]; 106.3
fluoro: O=C(NCF)NC[N+](=O)[O-]; O=C([N]CF)NC[N+](=O)[O-] + [H]; 106.4
chloro: O=C(NCCl)NC[N+](=O)[O-]; O=C([N]CCl)NC[N+](=O)[O-] + [H]; 106.6
carboxy: O=C(O)CNC(=O)NC[N+](=O)[O-]; O=C(O)C[N]C(=O)NC[N+](=O)[O-] + [H]; 106.7
acetyl: CC(=O)CNC(=O)NC[N+](=O)[O-]; CC(=O)C[N]C(=O)NC[N+](=O)[O-] + [H]; 106.9
formyl: O=CCNC(=O)NC[N+](=O)[O-]; O=CC[N]C(=O)NC[N+](=O)[O-] + [H]; 106.9
aminomethyl: NCCNC(=O)NC[N+](=O)[O-]; NCC[N]C(=O)NC[N+](=O)[O-] + [H]; 107.1
methylsulfonyl: CS(=O)(=O)CNC(=O)NC[N+](=O)[O-]; CS(=O)(=O)C[N]C(=O)NC[N+](=O)[O-] + [H]; 107.3
methoxy: COCNC(=O)NC[N+](=O)[O-]; COC[N]C(=O)NC[N+](=O)[O-] + [H]; 107.4
methoxycarbonyl: COC(=O)CNC(=O)NC[N+](=O)[O-]; COC(=O)C[N]C(=O)NC[N+](=O)[O-] + [H]; 107.4
dimethylamino: CN(C)CNC(=O)NC[N+](=O)[O-]; CN(C)C[N]C(=O)NC[N+](=O)[O-] + [H]; 107.6
acetamido: CC(=O)NCNC(=O)NC[N+](=O)[O-]; CC(=O)NC[N]C(=O)NC[N+](=O)[O-] + [H]; 108.6
nitro: O=C(NC[N+](=O)[O-])NC[N+](=O)[O-]; O=C([N]C[N+](=O)[O-])NC[N+](=O)[O-] + [H]; 109.0
acetoxy: CC(=O)OCNC(=O)NC[N+](=O)[O-]; CC(=O)OC[N]C(=O)NC[N+](=O)[O-] + [H]; 110.5

Deprotonation enthalpy:

substituent: molecule; product; deprotonation enthalpy (kcal/mol)
carboxy: O=CC(NC(=O)c1ccccc1)C(=O)O; O=C[C-](NC(=O)c1ccccc1)C(=O)O; 321.7
nitro: O=CC(NC(=O)c1ccccc1)[N+](=O)[O-]; O=C[C-](NC(=O)c1ccccc1)[N+](=O)[O-]; 322.9
cyano: N#CC(C=O)NC(=O)c1ccccc1; N#C[C-](C=O)NC(=O)c1ccccc1; 323.6
formyl: O=CC(C=O)NC(=O)c1ccccc1; O=C[C-](C=O)NC(=O)c1ccccc1; 326.8
methylsulfonyl: CS(=O)(=O)C(C=O)NC(=O)c1ccccc1; CS(=O)(=O)[C-](C=O)NC(=O)c1ccccc1; 328.1
acetyl: CC(=O)C(C=O)NC(=O)c1ccccc1; CC(=O)[C-](C=O)NC(=O)c1ccccc1; 330.5
carbamoyl: NC(=O)C(C=O)NC(=O)c1ccccc1; NC(=O)[C-](C=O)NC(=O)c1ccccc1; 331.4
methoxycarbonyl: COC(=O)C(C=O)NC(=O)c1ccccc1; COC(=O)[C-](C=O)NC(=O)c1ccccc1; 332.8
ethynyl: C#CC(C=O)NC(=O)c1ccccc1; C#C[C-](C=O)NC(=O)c1ccccc1; 334.9
trifluoromethyl: O=CC(NC(=O)c1ccccc1)C(F)(F)F; O=C[C-](NC(=O)c1ccccc1)C(F)(F)F; 337.0
vinyl: C=CC(C=O)NC(=O)c1ccccc1; C=C[C-](C=O)NC(=O)c1ccccc1; 338.6
phenyl: O=CC(NC(=O)c1ccccc1)c1ccccc1; O=C[C-](NC(=O)c1ccccc1)c1ccccc1; 339.7
hydroxymethyl: O=CC(CO)NC(=O)c1ccccc1; O=C[C-](CO)NC(=O)c1ccccc1; 341.1
methylthio: CSC(C=O)NC(=O)c1ccccc1; CS[C-](C=O)NC(=O)c1ccccc1; 341.8
mercapto: O=CC(S)NC(=O)c1ccccc1; O=C[C-](S)NC(=O)c1ccccc1; 342.4
acetamido: CC(=O)NC(C=O)NC(=O)c1ccccc1; CC(=O)N[C-](C=O)NC(=O)c1ccccc1; 344.0
aminomethyl: NCC(C=O)NC(=O)c1ccccc1; NC[C-](C=O)NC(=O)c1ccccc1; 344.6
bromo: O=CC(Br)NC(=O)c1ccccc1; O=C[C-](Br)NC(=O)c1ccccc1; 344.7
chloro: O=CC(Cl)NC(=O)c1ccccc1; O=C[C-](Cl)NC(=O)c1ccccc1; 346.7
H: O=CCNC(=O)c1ccccc1; O=C[CH-]NC(=O)c1ccccc1; 347.0
ethyl: CCC(C=O)NC(=O)c1ccccc1; CC[C-](C=O)NC(=O)c1ccccc1; 348.8
cyclopropyl: O=CC(NC(=O)c1ccccc1)C1CC1; O=C[C-](NC(=O)c1ccccc1)C1CC1; 348.9
isopropyl: CC(C)C(C=O)NC(=O)c1ccccc1; CC(C)[C-](C=O)NC(=O)c1ccccc1; 349.8
methyl: CC(C=O)NC(=O)c1ccccc1; C[C-](C=O)NC(=O)c1ccccc1; 350.1
acetoxy: CC(=O)OC(C=O)NC(=O)c1ccccc1; CC(=O)O[C-](C=O)NC(=O)c1ccccc1; 350.1
tert-butyl: CC(C)(C)C(C=O)NC(=O)c1ccccc1; CC(C)(C)[C-](C=O)NC(=O)c1ccccc1; 350.1
dimethylamino: CN(C)C(C=O)NC(=O)c1ccccc1; CN(C)[C-](C=O)NC(=O)c1ccccc1; 350.6
hydroxy: O=CC(O)NC(=O)c1ccccc1; O=C[C-](O)NC(=O)c1ccccc1; 351.0
amino: NC(C=O)NC(=O)c1ccccc1; N[C-](C=O)NC(=O)c1ccccc1; 351.7
methoxy: COC(C=O)NC(=O)c1ccccc1; CO[C-](C=O)NC(=O)c1ccccc1; 352.8
fluoro: O=CC(F)NC(=O)c1ccccc1; O=C[C-](F)NC(=O)c1ccccc1; 353.1